**Conformers, calculated (isolated molecules, atoms numbered as in the SMILES, hydrogens last, machine-learned potential, ±0.4 kJ/mol)**

COC(=O)C=C=COc1ccccc1:

conformer: shape | energy above the lowest (kJ/mol)
- 1: C1-O2-C3-O4 0°; O2-C3-C5-C6 179°; C6-C7-O8-C9 -14°; C7-O8-C9-C10 132° | 0.0
- 2: C1-O2-C3-O4 0°; O2-C3-C5-C6 1°; C6-C7-O8-C9 9°; C7-O8-C9-C10 -123° | 2.1

Cc1ccc([C@@H](O)/C=C\S)cc1:

- 1: C4-C5-C6-O7 -44°; C5-C6-O7-H19 -53°; C5-C6-C8-C9 92°; C8-C9-S10-H22 156° | 0.0
- 2: C4-C5-C6-O7 -43°; C5-C6-O7-H19 -52°; C5-C6-C8-C9 93°; C8-C9-S10-H22 155° | 0.2
- 3: C4-C5-C6-O7 162°; C5-C6-O7-H19 176°; C5-C6-C8-C9 111°; C8-C9-S10-H22 162° | 0.3
- 4: C4-C5-C6-O7 -19°; C5-C6-O7-H19 176°; C5-C6-C8-C9 111°; C8-C9-S10-H22 161° | 0.4
- 5: C4-C5-C6-O7 -70°; C5-C6-O7-H19 -48°; C5-C6-C8-C9 70°; C8-C9-S10-H22 -19° | 2.0